Conformers (calculated, gas phase, atoms numbered as in the SMILES, hydrogens last, ±0.004 eV)

CC(C)[C@H]1CC[C@@H]1/C=C\c1cc[nH]c1C(N)=O

| conformer | shape | relative energy (eV) |
| --- | --- | --- |
| 1 | C1-C2-C4-C5 69°; C6-C7-C8-C9 132°; C8-C9-C10-C11 -55°; N13-C14-C15-N16 174°; C14-C15-N16-H36 -170° | 0.000 |
| 2 | C1-C2-C4-C5 65°; C6-C7-C8-C9 155°; C8-C9-C10-C11 -73°; N13-C14-C15-N16 178°; C14-C15-N16-H36 -14° | 0.054 |
| 3 | C1-C2-C4-C5 -168°; C6-C7-C8-C9 28°; C8-C9-C10-C11 -122°; N13-C14-C15-N16 -175°; C14-C15-N16-H36 172° | 0.057 |
| 4 | C1-C2-C4-C5 -169°; C6-C7-C8-C9 42°; C8-C9-C10-C11 45°; N13-C14-C15-N16 -173°; C14-C15-N16-H36 172° | 0.089 |
| 5 | C1-C2-C4-C5 -54°; C6-C7-C8-C9 27°; C8-C9-C10-C11 -123°; N13-C14-C15-N16 -174°; C14-C15-N16-H36 172° | 0.113 |

CC(C)[C@H]1CC[C@H]1NS(=O)(=O)c1ccccc1S(N)(=O)=O

| conformer | shape | relative energy (eV) |
| --- | --- | --- |
| 1 | C1-C2-C4-C5 79°; C6-C7-N8-S9 -166°; C7-N8-S9-O10 -177°; N8-S9-C12-C13 -109°; C16-C17-S18-N19 -112°; hydrogen bond N8-H···O21 1.96 Å; hydrogen bond N19-H···O10 1.93 Å | 0.000 |
| 2 | C1-C2-C4-C5 -45°; C6-C7-N8-S9 -167°; C7-N8-S9-O10 -176°; N8-S9-C12-C13 -107°; C16-C17-S18-N19 -108°; hydrogen bond N8-H···O20 1.97 Å; hydrogen bond N19-H···O10 2.01 Å | 0.062 |
| 3 | C1-C2-C4-C5 -175°; C6-C7-N8-S9 -61°; C7-N8-S9-O10 -172°; N8-S9-C12-C13 107°; C16-C17-S18-N19 109°; hydrogen bond N8-H···O20 1.96 Å; hydrogen bond N19-H···O10 2.00 Å | 0.097 |
| 4 | C1-C2-C4-C5 -52°; C6-C7-N8-S9 -140°; C7-N8-S9-O10 -176°; N8-S9-C12-C13 -107°; C16-C17-S18-N19 -108°; hydrogen bond N8-H···O21 1.97 Å; hydrogen bond N19-H···O10 2.01 Å | 0.113 |

CC(C)[C@H]1CC[C@@H]1NS(=O)(=O)c1ccccc1S(N)(=O)=O

| conformer | shape | relative energy (eV) |
| --- | --- | --- |
| 1 | C1-C2-C4-C5 69°; C6-C7-N8-S9 108°; C7-N8-S9-O10 -37°; N8-S9-C12-C13 -105°; C16-C17-S18-N19 -109°; hydrogen bond N8-H···O21 1.99 Å; hydrogen bond N19-H···O11 2.01 Å | 0.000 |
| 2 | C1-C2-C4-C5 70°; C6-C7-N8-S9 -79°; C7-N8-S9-O10 -52°; N8-S9-C12-C13 -111°; C16-C17-S18-N19 -112°; hydrogen bond N8-H···O20 1.99 Å; hydrogen bond N19-H···O11 1.93 Å | 0.091 |
| 3 | C1-C2-C4-C5 67°; C6-C7-N8-S9 -73°; C7-N8-S9-O10 -86°; N8-S9-C12-C13 -106°; C16-C17-S18-N19 -111°; hydrogen bond N8-H···O21 1.92 Å; hydrogen bond N19-H···O10 1.92 Å | 0.099 |
| 4 | C1-C2-C4-C5 66°; C6-C7-N8-S9 -70°; C7-N8-S9-O10 177°; N8-S9-C12-C13 -110°; C16-C17-S18-N19 -109°; hydrogen bond N8-H···O21 1.99 Å; hydrogen bond N19-H···O10 2.01 Å | 0.105 |
| 5 | C1-C2-C4-C5 74°; C6-C7-N8-S9 86°; C7-N8-S9-O10 177°; N8-S9-C12-C13 -107°; C16-C17-S18-N19 -109°; hydrogen bond N8-H···O21 1.97 Å; hydrogen bond N19-H···O10 2.01 Å | 0.154 |

CC(C)[C@H]1CC[C@]2(CO)CN(/C=N/O)[C@H]3CC[C@]132

| conformer | shape | relative energy (eV) |
| --- | --- | --- |
| 1 | C1-C2-C4-C5 -53°; C6-C7-C8-O9 -67°; C7-C8-O9-H33 64°; C10-N11-C12-N13 -10°; C12-N13-O14-H37 -178° | 0.000 |
| 2 | C1-C2-C4-C5 58°; C6-C7-C8-O9 180°; C7-C8-O9-H33 28°; C10-N11-C12-N13 11°; C12-N13-O14-H37 -180° | 0.005 |
| 3 | C1-C2-C4-C5 -52°; C6-C7-C8-O9 56°; C7-C8-O9-H33 -177°; C10-N11-C12-N13 146°; C12-N13-O14-H37 177° | 0.009 |
| 4 | C1-C2-C4-C5 57°; C6-C7-C8-O9 -179°; C7-C8-O9-H33 21°; C10-N11-C12-N13 -148°; C12-N13-O14-H37 179° | 0.011 |
| 5 | C1-C2-C4-C5 -164°; C6-C7-C8-O9 -64°; C7-C8-O9-H33 62°; C10-N11-C12-N13 -10°; C12-N13-O14-H37 -179° | 0.021 |

CC(C)[C@H]1CC[C@]2(Cl)C[C@H](NO)C[C@]2(CN)C1

| conformer | shape | relative energy (eV) |
| --- | --- | --- |
| 1 | C1-C2-C4-C5 -70°; C9-C10-N11-O12 77°; C10-N11-O12-H34 -127°; C13-C14-C15-N16 -63°; C14-C15-N16-H39 163°; C2 on C4 equatorial; Cl8 on C7 axial; C9 on C7 equatorial; C13 on C14 axial; C15 on C14 equatorial | 0.000 |
| 2 | C1-C2-C4-C5 -178°; C9-C10-N11-O12 -50°; C10-N11-O12-H34 -129°; C13-C14-C15-N16 59°; C14-C15-N16-H39 -161°; C2 on C4 equatorial; Cl8 on C7 axial; C9 on C7 equatorial; C13 on C14 axial; C15 on C14 equatorial | 0.029 |
| 3 | C1-C2-C4-C5 68°; C9-C10-N11-O12 -51°; C10-N11-O12-H34 -127°; C13-C14-C15-N16 -59°; C14-C15-N16-H39 -76°; C2 on C4 equatorial; Cl8 on C7 axial; C9 on C7 equatorial; C13 on C14 axial; C15 on C14 equatorial | 0.045 |
| 4 | C1-C2-C4-C5 68°; C9-C10-N11-O12 76°; C10-N11-O12-H34 -126°; C13-C14-C15-N16 57°; C14-C15-N16-H39 69°; C2 on C4 equatorial; Cl8 on C7 axial; C9 on C7 equatorial; C13 on C14 axial; C15 on C14 equatorial | 0.072 |
| 5 | C1-C2-C4-C5 168°; C9-C10-N11-O12 56°; C10-N11-O12-H34 125°; C13-C14-C15-N16 -60°; C14-C15-N16-H39 -157°; C2 on C4 equatorial; Cl8 on C7 axial; C9 on C7 equatorial; C13 on C14 axial; C15 on C14 equatorial | 0.074 |

CC(C)[C@H]1CC[C@]2(Cl)C[C@@H](NO)C[C@]2(CN)C1

| conformer | shape | relative energy (eV) |
| --- | --- | --- |
| 1 | C1-C2-C4-C5 -56°; C9-C10-N11-O12 -53°; C10-N11-O12-H34 -124°; C13-C14-C15-N16 55°; C14-C15-N16-H39 83°; C2 on C4 equatorial; Cl8 on C7 axial; C9 on C7 equatorial; C13 on C14 axial; C15 on C14 equatorial; hydrogen bond N11-H···N16 2.23 Å | 0.000 |
| 2 | C1-C2-C4-C5 58°; C9-C10-N11-O12 -74°; C10-N11-O12-H34 126°; C13-C14-C15-N16 -65°; C14-C15-N16-H39 -83°; C2 on C4 equatorial; Cl8 on C7 axial; C9 on C7 equatorial; C13 on C14 axial; C15 on C14 equatorial | 0.042 |
| 3 | C1-C2-C4-C5 170°; C9-C10-N11-O12 -71°; C10-N11-O12-H34 126°; C13-C14-C15-N16 60°; C14-C15-N16-H39 74°; C2 on C4 equatorial; Cl8 on C7 axial; C9 on C7 equatorial; C13 on C14 axial; C15 on C14 equatorial | 0.088 |
| 4 | C1-C2-C4-C5 58°; C9-C10-N11-O12 -164°; C10-N11-O12-H34 -129°; C13-C14-C15-N16 58°; C14-C15-N16-H39 -60°; C2 on C4 equatorial; Cl8 on C7 axial; C9 on C7 equatorial; C13 on C14 axial; C15 on C14 equatorial | 0.093 |
| 5 | C1-C2-C4-C5 169°; C9-C10-N11-O12 55°; C10-N11-O12-H34 133°; C13-C14-C15-N16 -57°; C14-C15-N16-H39 -151°; C2 on C4 equatorial; Cl8 on C7 axial; C9 on C7 equatorial; C13 on C14 axial; C15 on C14 equatorial | 0.115 |